Conformers, computed (isolated molecules, atoms numbered as in the SMILES, hydrogens last, ±0.1 kcal/mol)

**N#Cc1ccc(C[C@@H](N)C(N)=O)cc1**

{"conformer": "1", "shape": "C5-C6-C7-C8 96°; C6-C7-C8-N9 -56°; C7-C8-N9-H20 43°; C7-C8-C10-N11 -143°; C8-C10-N11-H22 -3°", "relative_energy_kcal_per_mol": 0.00}
{"conformer": "2", "shape": "C5-C6-C7-C8 75°; C6-C7-C8-N9 65°; C7-C8-N9-H20 -46°; C7-C8-C10-N11 -105°; C8-C10-N11-H22 175°", "relative_energy_kcal_per_mol": 0.80}
{"conformer": "3", "shape": "C5-C6-C7-C8 -100°; C6-C7-C8-N9 63°; C7-C8-N9-H20 46°; C7-C8-C10-N11 -143°; C8-C10-N11-H22 -173°", "relative_energy_kcal_per_mol": 1.20}
{"conformer": "4", "shape": "C5-C6-C7-C8 -83°; C6-C7-C8-N9 178°; C7-C8-N9-H20 -173°; C7-C8-C10-N11 109°; C8-C10-N11-H22 -171°", "relative_energy_kcal_per_mol": 2.39}
{"conformer": "5", "shape": "C5-C6-C7-C8 99°; C6-C7-C8-N9 156°; C7-C8-N9-H20 53°; C7-C8-C10-N11 -169°; C8-C10-N11-H22 175°", "relative_energy_kcal_per_mol": 3.02}

**N#Cc1ccc(C[C@@H](N)C2CCC2)cc1**

{"conformer": "1", "shape": "C5-C6-C7-C8 80°; C6-C7-C8-N9 63°; C7-C8-N9-H21 -65°; C7-C8-C10-C11 67°", "relative_energy_kcal_per_mol": 0.00}
{"conformer": "2", "shape": "C5-C6-C7-C8 86°; C6-C7-C8-N9 -62°; C7-C8-N9-H21 -173°; C7-C8-C10-C11 65°", "relative_energy_kcal_per_mol": 0.45}
{"conformer": "3", "shape": "C5-C6-C7-C8 -100°; C6-C7-C8-N9 63°; C7-C8-N9-H21 -173°; C7-C8-C10-C11 -64°", "relative_energy_kcal_per_mol": 1.04}
{"conformer": "4", "shape": "C5-C6-C7-C8 73°; C6-C7-C8-N9 -71°; C7-C8-N9-H21 -71°; C7-C8-C10-C11 65°", "relative_energy_kcal_per_mol": 1.18}
{"conformer": "5", "shape": "C5-C6-C7-C8 95°; C6-C7-C8-N9 70°; C7-C8-N9-H21 -171°; C7-C8-C10-C11 69°", "relative_energy_kcal_per_mol": 1.39}

**N#Cc1ccc(C[C@@H](N)[C@@H]2CO2)cc1**

{"conformer": "1", "shape": "C5-C6-C7-C8 81°; C6-C7-C8-N9 64°; C7-C8-N9-H20 175°; C7-C8-C10-C11 -91°", "relative_energy_kcal_per_mol": 0.00}
{"conformer": "2", "shape": "C5-C6-C7-C8 -88°; C6-C7-C8-N9 -63°; C7-C8-N9-H20 66°; C7-C8-C10-C11 134°", "relative_energy_kcal_per_mol": 0.49}
{"conformer": "3", "shape": "C5-C6-C7-C8 88°; C6-C7-C8-N9 -61°; C7-C8-N9-H20 177°; C7-C8-C10-C11 -97°", "relative_energy_kcal_per_mol": 0.71}
{"conformer": "4", "shape": "C5-C6-C7-C8 92°; C6-C7-C8-N9 -63°; C7-C8-N9-H20 -64°; C7-C8-C10-C11 128°", "relative_energy_kcal_per_mol": 1.41}
{"conformer": "5", "shape": "C5-C6-C7-C8 79°; C6-C7-C8-N9 62°; C7-C8-N9-H20 -60°; C7-C8-C10-C11 138°", "relative_energy_kcal_per_mol": 1.78}